Conformers, computed (isolated molecules, atoms numbered as in the SMILES, hydrogens last, ±0.1 kcal/mol)

**CC(=O)C[C@H](C#N)[N+](=O)[O-]**

| conformer | shape | energy above the lowest (kcal/mol) |
| --- | --- | --- |
| 1 | C1-C2-C4-C5 -161°; C2-C4-C5-C6 -173°; C4-C5-N8-O9 -169° | 0.00 |
| 2 | C1-C2-C4-C5 165°; C2-C4-C5-C6 -75°; C4-C5-N8-O9 117° | 1.34 |
| 3 | C1-C2-C4-C5 179°; C2-C4-C5-C6 65°; C4-C5-N8-O9 150° | 1.70 |
| 4 | C1-C2-C4-C5 -63°; C2-C4-C5-C6 67°; C4-C5-N8-O9 -91° | 4.41 |

**CC(=O)C[C@H](C#N)c1ccc(C#N)cc1**

| conformer | shape | energy above the lowest (kcal/mol) |
| --- | --- | --- |
| 1 | C1-C2-C4-C5 -163°; C2-C4-C5-C6 -163°; C4-C5-C8-C9 -96° | 0.00 |
| 2 | C1-C2-C4-C5 164°; C2-C4-C5-C6 -70°; C4-C5-C8-C9 -84° | 0.98 |
| 3 | C1-C2-C4-C5 174°; C2-C4-C5-C6 62°; C4-C5-C8-C9 -75° | 2.16 |

**CC(=O)CC[C@H](C#N)CC#N**

| conformer | shape | energy above the lowest (kcal/mol) |
| --- | --- | --- |
| 1 | C1-C2-C4-C5 177°; C2-C4-C5-C6 -67°; C4-C5-C6-C7 -57°; C5-C6-C9-C10 57° | 0.00 |
| 2 | C1-C2-C4-C5 175°; C2-C4-C5-C6 -64°; C4-C5-C6-C7 -53°; C5-C6-C9-C10 -59° | 0.19 |
| 3 | C1-C2-C4-C5 -169°; C2-C4-C5-C6 60°; C4-C5-C6-C7 -179°; C5-C6-C9-C10 -75° | 0.68 |
| 4 | C1-C2-C4-C5 172°; C2-C4-C5-C6 -67°; C4-C5-C6-C7 -57°; C5-C6-C9-C10 -175° | 0.81 |

**CC(=O)CC[C@H](C#N)CC(=O)O**

| conformer | shape | energy above the lowest (kcal/mol) |
| --- | --- | --- |
| 1 | C1-C2-C4-C5 171°; C2-C4-C5-C6 -67°; C4-C5-C6-C7 -58°; C5-C6-C9-C10 -171°; C6-C9-C10-O11 11° | 0.00 |
| 2 | C1-C2-C4-C5 179°; C2-C4-C5-C6 179°; C4-C5-C6-C7 -62°; C5-C6-C9-C10 -72°; C6-C9-C10-O11 -15° | 0.24 |
| 3 | C1-C2-C4-C5 -171°; C2-C4-C5-C6 82°; C4-C5-C6-C7 60°; C5-C6-C9-C10 79°; C6-C9-C10-O11 -4° | 0.85 |
| 4 | C1-C2-C4-C5 172°; C2-C4-C5-C6 -65°; C4-C5-C6-C7 -56°; C5-C6-C9-C10 68°; C6-C9-C10-O11 -66° | 1.20 |
| 5 | C1-C2-C4-C5 -177°; C2-C4-C5-C6 -178°; C4-C5-C6-C7 -60°; C5-C6-C9-C10 -63°; C6-C9-C10-O11 138° | 1.73 |

**CC(=O)CC[C@H](C#N)CF**

| conformer | shape | energy above the lowest (kcal/mol) |
| --- | --- | --- |
| 1 | C1-C2-C4-C5 174°; C2-C4-C5-C6 -66°; C4-C5-C6-C7 -56°; C5-C6-C9-F10 59° | 0.00 |
| 2 | C1-C2-C4-C5 171°; C2-C4-C5-C6 -67°; C4-C5-C6-C7 -57°; C5-C6-C9-F10 -176° | 0.54 |
| 3 | C1-C2-C4-C5 -162°; C2-C4-C5-C6 83°; C4-C5-C6-C7 66°; C5-C6-C9-F10 71° | 0.92 |
| 4 | C1-C2-C4-C5 -166°; C2-C4-C5-C6 60°; C4-C5-C6-C7 176°; C5-C6-C9-F10 -73° | 1.29 |
| 5 | C1-C2-C4-C5 -178°; C2-C4-C5-C6 -178°; C4-C5-C6-C7 -58°; C5-C6-C9-F10 -174° | 1.65 |

**CC(=O)CC[C@H](C#N)CO**

| conformer | shape | energy above the lowest (kcal/mol) |
| --- | --- | --- |
| 1 | C1-C2-C4-C5 -172°; C2-C4-C5-C6 83°; C4-C5-C6-C7 57°; C5-C6-C9-O10 -58°; C6-C9-O10-H21 81°; hydrogen bond O10-H···O3 1.94 Å | 0.00 |
| 2 | C1-C2-C4-C5 176°; C2-C4-C5-C6 -69°; C4-C5-C6-C7 -61°; C5-C6-C9-O10 -179°; C6-C9-O10-H21 -67° | 2.14 |
| 3 | C1-C2-C4-C5 -178°; C2-C4-C5-C6 -90°; C4-C5-C6-C7 -172°; C5-C6-C9-O10 59°; C6-C9-O10-H21 -78°; hydrogen bond O10-H···O3 1.94 Å | 2.54 |
| 4 | C1-C2-C4-C5 174°; C2-C4-C5-C6 -66°; C4-C5-C6-C7 -56°; C5-C6-C9-O10 58°; C6-C9-O10-H21 166° | 3.02 |
| 5 | C1-C2-C4-C5 -179°; C2-C4-C5-C6 61°; C4-C5-C6-C7 170°; C5-C6-C9-O10 53°; C6-C9-O10-H21 69° | 3.08 |